Computed torsional energies of COc1ccc(-c2ccno2)cc1 (gas phase, the rest relaxed at each angle, atoms numbered as in the SMILES, hydrogens last, ±0.1 kcal/mol)

| C1-O2-C3-C4 angle (degrees) | energy (kcal/mol) |
| --- | --- |
| -120 | 3.2 |
| -60 | 3.1 |
| 0 | 0.0 |
| 60 | 3.1 |
| 120 | 3.2 |
| 180 | 0.2 |